## Bonds broken and formed, computed (isolated molecules, 298.15 K, bond dissociation enthalpies in kcal/mol, from a machine-learned potential, ±0.5 kcal/mol)

CC(CN)CCl + OO -> OCCl + CC(O)CN
Broken: C-C in CC(CN)CCl 88.7, O-O in OO 50.1
Formed: C-O in OCCl 94.6, C-O in CC(O)CN 98.8
ΔH = 138.8 - 193.4 = -54.6 kcal/mol